Computed geometry and vibrations (gas phase, Å, at the energy minimum)

C#Cc1ccc2nc(CO)[nH]c2c1, C10H8N2O:

21
C10H8N2O
C 1.7935 1.1130 1.0502
C -0.7940 0.1623 0.7036
C -1.7437 -0.8686 -0.9015
C 3.1152 1.6189 1.2624
H -1.2163 0.9258 2.6743
C -2.7313 -1.5421 -1.7968
H -0.0768 -0.9791 -2.1855
C 0.1845 0.0105 -0.2942
H 1.1038 1.7764 2.9714
O -2.1067 -2.4925 -2.6457
H 2.2359 0.3543 -0.9172
N -0.4594 -0.6510 -1.3172
N -1.9916 -0.4054 0.2949
H 5.2081 2.4255 1.6040
H -3.5165 -1.9787 -1.1811
H -3.1888 -0.8085 -2.4588
C 4.2287 2.0491 1.4439
H -1.8747 -3.2592 -2.1176
C 1.4857 0.4724 -0.1488
C 0.8174 1.2732 2.0595
C -0.4729 0.8035 1.9005

Frequencies (harmonic, cm-1): 53, 77, 115, 147, 198, 255, 289, 342, 346, 414, 429, 461, 493, 523, 526, 610, 620, 643, 661, 675, 733, 761, 775, 840, 852, 876, 960, 971, 982, 1012, 1080, 1143, 1150, 1198, 1227, 1248, 1304, 1326, 1350, 1366, 1407, 1453, 1487, 1505, 1524, 1587, 1618, 1676, 2163, 3066, 3116, 3200, 3204, 3215, 3463, 3666, 3837
Zero-point energy: 420.0 kJ/mol
Entropy at 298.15 K (vibrations below 60 cm^-1 counted as 60): 430.7 J/(mol K)
Rotational constants (GHz): 2.516, 0.415, 0.360

C#Cc1nc2ccc(Br)cc2[nH]1, C9H5BrN2:

17
C9H5BrN2
C -0.6351 -0.5599 -0.1475
C 0.1721 1.4147 -2.9486
C 0.1775 -0.8701 2.4644
C -0.8625 -1.6640 1.9533
C 0.8357 0.0864 1.7137
C -1.2775 -1.5156 0.6423
H 1.6306 0.6838 2.1338
H 0.4646 2.5298 -4.9010
H 1.5199 1.7373 -0.6146
C 0.0099 0.7321 -1.7126
H -2.0760 -2.1177 0.2352
N 0.7972 1.0414 -0.6283
H -1.3336 -2.3891 2.5993
C 0.4006 0.2190 0.3970
N -0.8583 -0.2189 -1.4679
Br 0.6995 -1.1235 4.2631
C 0.3356 2.0143 -3.9815

Frequencies (harmonic, cm-1): 66, 107, 141, 204, 249, 268, 304, 393, 415, 442, 482, 503, 570, 603, 640, 653, 687, 693, 718, 765, 830, 848, 858, 930, 968, 1008, 1071, 1144, 1199, 1249, 1300, 1306, 1355, 1412, 1473, 1505, 1545, 1621, 1664, 2183, 3207, 3213, 3221, 3459, 3674
Zero-point energy: 305.9 kJ/mol
Entropy at 298.15 K (vibrations below 60 cm^-1 counted as 60): 414.8 J/(mol K)
Rotational constants (GHz): 2.935, 0.278, 0.254

C#Cc1nc2ccc(C#N)cc2[nH]1, C10H5N3:

18
C10H5N3
H -1.5518 0.5199 -1.8753
H 0.1520 -1.8802 -1.7501
C 1.1384 -0.1311 1.6409
C -2.1530 2.7538 -0.4570
N -0.5033 1.6282 0.9331
N 2.4607 -4.2029 -0.5958
N -1.0745 0.6448 -1.0013
C -2.9317 3.6262 -0.7487
C -1.2453 1.7055 -0.1462
C 1.3463 -1.9510 0.0429
C 1.9625 -3.1967 -0.3106
H 1.4069 0.3510 2.5687
H 2.4361 -1.8152 1.8896
C -0.1455 -0.1843 -0.4228
C 1.7052 -1.3306 1.2595
C 0.4134 -1.3905 -0.8239
C 0.1987 0.4498 0.7858
H -3.6149 4.4032 -0.9888

Frequencies (harmonic, cm-1): 68, 105, 131, 156, 250, 267, 360, 385, 397, 444, 486, 492, 524, 549, 584, 638, 648, 667, 691, 722, 754, 774, 842, 852, 878, 966, 976, 1011, 1146, 1151, 1218, 1254, 1310, 1327, 1361, 1416, 1481, 1519, 1553, 1617, 1674, 2186, 2279, 3207, 3211, 3222, 3459, 3670
Zero-point energy: 328.2 kJ/mol
Entropy at 298.15 K (vibrations below 60 cm^-1 counted as 60): 413.4 J/(mol K)
Rotational constants (GHz): 3.116, 0.419, 0.369

C#Cc1nc2ccc(C(N)=O)cc2[nH]1, C10H7N3O:

21
C10H7N3O
N -2.3350 -0.5925 0.7647
H -0.1608 0.3962 2.8890
H 1.9728 0.6145 0.8508
N -0.6395 0.1162 2.0529
C -1.9553 -0.2668 1.9780
N 2.7213 0.5706 -3.0154
C 1.1320 0.2862 0.2570
C -3.4348 -0.2861 4.1482
O 3.6379 0.4300 -0.9558
C -2.7748 -0.2855 3.1395
C -1.0254 -0.6200 -1.3780
C -1.2046 -0.4150 -0.0083
H -4.0315 -0.2918 5.0267
C -0.1276 0.0290 0.7805
C 0.2235 -0.3589 -1.9114
C 2.6494 0.3833 -1.6646
C 1.2914 0.0953 -1.1085
H 3.6077 0.8902 -3.3632
H 0.3905 -0.5461 -2.9627
H -1.8391 -0.9803 -1.9896
H 1.9017 0.8315 -3.5297

Frequencies (harmonic, cm-1): 54, 73, 108, 134, 190, 254, 283, 318, 363, 379, 409, 448, 486, 492, 510, 536, 577, 608, 628, 642, 657, 688, 721, 750, 760, 786, 843, 853, 910, 956, 970, 1011, 1098, 1107, 1151, 1204, 1248, 1310, 1311, 1367, 1386, 1421, 1476, 1520, 1554, 1622, 1628, 1674, 1753, 2184, 3191, 3210, 3215, 3461, 3601, 3674, 3733
Zero-point energy: 403.7 kJ/mol
Entropy at 298.15 K (vibrations below 60 cm^-1 counted as 60): 441.9 J/(mol K)
Rotational constants (GHz): 2.430, 0.345, 0.304

C#Cc1nc2ccc(CN)cc2[nH]1, C10H9N3:

22
C10H9N3
C 0.3873 0.4990 0.7121
C 1.1661 1.1293 -0.2466
H 2.3458 3.6187 1.6305
H 2.2727 2.8785 -0.7291
H 0.8161 3.4940 1.0952
C 0.3039 -0.3176 -2.0212
C -2.7932 -3.2048 0.3625
C -0.4279 -0.5423 0.2754
H 0.2688 -0.6230 -3.0566
H 0.4274 0.8213 1.7425
C 2.1136 2.2375 0.1447
C 1.1123 0.7200 -1.5960
H -4.3079 -4.7652 1.0044
C -1.8390 -2.2167 -0.0046
H 3.0832 1.8014 0.3946
H 1.7266 1.2435 -2.3173
C -3.5989 -4.0301 0.7142
C -0.4824 -0.9623 -1.0635
N -1.3730 -2.0099 -1.2128
N 1.6441 2.9593 1.3242
N -1.3103 -1.3648 0.9349
H -1.5353 -1.3657 1.9124

Frequencies (harmonic, cm-1): 52, 76, 113, 148, 205, 249, 252, 325, 348, 416, 420, 446, 481, 490, 571, 576, 623, 632, 658, 685, 717, 768, 780, 825, 851, 864, 894, 960, 969, 1009, 1014, 1068, 1146, 1161, 1182, 1214, 1246, 1294, 1311, 1337, 1375, 1418, 1433, 1476, 1510, 1521, 1557, 1626, 1658, 1676, 2181, 2996, 3052, 3174, 3206, 3211, 3461, 3504, 3594, 3676
Zero-point energy: 452.7 kJ/mol
Entropy at 298.15 K (vibrations below 60 cm^-1 counted as 60): 433.5 J/(mol K)
Rotational constants (GHz): 2.411, 0.423, 0.363